Distorted molecules, calculated forces (hartree/bohr, ±0.00018) and positions (bohr). Atoms in the order of the SMILES, hydrogens last

# NC(=O)[C@@H]1CC[C@H](c2ccncc2)C1=O

Energy above the relaxed shape: 0.1767 hartree

27
forces, positions
N 0.2113 -0.1022 -0.0886 2.308 5.424 3.187
C 0.0763 -0.0361 -0.0193 0.621 5.167 1.428
O -0.1923 0.0521 0.0051 -1.311 5.848 2.070
C 0.0060 0.0006 0.0317 1.277 4.038 -1.178
C 0.1215 -0.0384 -0.0867 -1.160 3.826 -2.722
C -0.0536 -0.0351 0.0716 -2.107 1.287 -2.332
C 0.0841 0.0000 0.0096 -0.026 -0.545 -1.956
C -0.0089 -0.0992 0.0090 -0.138 -2.790 -0.268
C -0.0164 0.1116 -0.0769 0.336 -5.417 -1.118
C 0.0327 -0.0099 -0.0036 -0.583 -7.411 0.146
N -0.0150 0.0101 0.0492 -1.338 -7.451 2.502
C 0.0158 0.0132 -0.0502 -1.387 -5.191 3.677
C -0.0226 0.0829 0.0107 -0.788 -2.978 2.285
C 0.0287 0.0173 -0.0202 2.140 1.243 -0.571
O -0.0560 -0.0006 -0.0278 4.114 0.742 0.588
H -0.0708 0.0623 0.0038 4.166 3.960 2.929
H -0.0324 0.0245 0.0977 2.266 5.715 4.895
H -0.0104 -0.0171 -0.0053 2.839 5.298 -1.819
H -0.0153 -0.0009 0.0440 -0.512 3.994 -4.892
H -0.0678 0.0763 0.0215 -2.410 5.133 -2.408
H -0.0179 -0.0052 -0.0208 -3.344 0.626 -3.736
H 0.0192 0.0021 -0.0306 -3.311 1.260 -0.469
H -0.0101 0.0043 0.0319 0.844 -1.062 -3.900
H 0.0038 -0.0172 0.0368 0.676 -5.400 -3.271
H -0.0119 -0.0384 -0.0043 -0.083 -9.057 -0.826
H -0.0057 -0.0130 0.0097 -1.880 -4.875 5.606
H 0.0077 -0.0440 0.0018 -1.210 -0.947 3.079

# C#CCc1cccnc1

Energy above the relaxed shape: 0.1405 hartree

16
forces, positions
C -0.4061 0.0429 0.0845 -5.514 -2.473 1.682
C 0.3625 -0.0525 -0.0662 -3.504 -2.655 1.278
C -0.0584 0.0020 0.0717 -0.608 -3.091 0.769
C 0.0167 0.0148 0.0418 0.486 -0.739 -0.199
C 0.0602 -0.0124 -0.0453 -0.663 1.677 0.150
C 0.0394 0.0922 0.0264 0.673 3.665 -0.797
C -0.1367 -0.1211 0.0173 3.404 3.576 -1.299
N 0.0332 -0.0692 0.0410 4.276 1.339 -1.746
C 0.0136 0.0734 -0.0645 2.999 -0.856 -0.737
H 0.0910 -0.0108 -0.0217 -7.851 -2.201 2.213
H -0.0225 0.0227 -0.0360 0.366 -3.849 2.647
H 0.0005 -0.0265 -0.0270 -0.390 -4.586 -0.483
H -0.0564 0.0013 0.0173 -2.381 1.955 0.933
H -0.0068 -0.0487 0.0042 0.108 5.816 -0.761
H 0.0627 0.1041 -0.0472 4.251 4.937 -2.118
H 0.0072 -0.0121 0.0037 3.955 -2.572 -1.153

# FC(F)(F)O[C@@H](c1ccccc1)[C@@H]1CO1

Energy above the relaxed shape: 0.1531 hartree

24
forces, positions
F 0.0040 -0.0487 -0.0181 2.437 6.372 -3.320
C -0.0841 0.0287 -0.0225 1.381 4.075 -3.650
F 0.0564 -0.0021 0.0225 -0.716 4.379 -5.465
F -0.0295 0.0513 0.0535 2.865 2.222 -4.844
O 0.0842 -0.0206 -0.0479 -0.116 3.780 -1.364
C -0.0095 -0.0661 -0.0453 -1.234 1.384 -1.276
C 0.0274 0.1868 0.0059 0.311 -0.940 -0.112
C 0.0576 -0.0831 0.0746 2.375 -0.104 1.223
C -0.0926 -0.0251 -0.0946 3.907 -1.986 2.695
C 0.0237 0.0005 0.0126 3.185 -4.593 2.043
C 0.0217 0.0403 0.0398 1.225 -5.256 0.297
C -0.0136 -0.1255 -0.0243 -0.239 -3.224 -0.596
C -0.0589 -0.0009 0.0295 -3.529 1.984 0.058
C 0.1553 -0.0359 -0.0034 -3.944 1.391 2.711
O -0.0344 -0.0612 -0.0960 -4.955 -0.141 1.088
H 0.0147 0.0195 0.0359 -1.853 0.673 -3.310
H -0.0062 0.0409 -0.0069 2.994 1.682 1.740
H 0.0237 0.0019 0.0188 5.331 -1.373 3.899
H -0.0129 0.0223 -0.0076 4.283 -6.225 2.869
H -0.0029 -0.0050 -0.0070 0.814 -7.214 0.027
H -0.0230 -0.0139 -0.0141 -1.744 -3.477 -1.855
H 0.0035 -0.0024 -0.0043 -4.753 3.429 -0.725
H -0.0110 0.0174 0.0054 -2.278 0.473 3.626
H -0.0937 0.0807 0.0934 -5.219 2.079 3.730